# Vibrations, calculated (isolated molecules, harmonic)

## CC(C)(C)[C@@]12CC[C@@H](N)[C@@H]1O[C@H](C=O)C2, C12H21NO2

Harmonic vibrations (cm^-1): 64, 69, 90, 101, 174, 178, 206, 242, 244, 253, 268, 299, 304, 326, 336, 344, 374, 400, 412, 418, 439, 480, 513, 571, 613, 666, 688, 804, 827, 843, 887, 896, 919, 936, 949, 950, 960, 969, 983, 996, 1018, 1027, 1050, 1051, 1070, 1102, 1115, 1136, 1150, 1163, 1193, 1206, 1227, 1247, 1259, 1273, 1282, 1298, 1305, 1317, 1338, 1351, 1356, 1371, 1396, 1401, 1404, 1408, 1413, 1436, 1481, 1485, 1486, 1493, 1499, 1503, 1515, 1521, 1523, 1657, 1788, 2932, 3024, 3030, 3033, 3039, 3040, 3048, 3050, 3054, 3067, 3094, 3101, 3104, 3111, 3111, 3114, 3123, 3132, 3138, 3496, 3581
Zero-point energy: 201.2 kcal/mol
Entropy at 298.15 K (vibrations below 60 cm^-1 counted as 60): 503.6 J/(mol K)
Rotational constants (GHz): 0.793, 0.532, 0.401

## CC(C)(C)[C@@]12CC[C@@H](N)[C@H]1O[C@@H](C=O)C2, C12H21NO2

Harmonic vibrations (cm^-1): 62, 76, 118, 132, 180, 191, 211, 220, 230, 261, 289, 295, 311, 336, 351, 367, 378, 411, 422, 441, 475, 496, 528, 611, 632, 660, 700, 732, 803, 819, 828, 863, 882, 908, 939, 944, 954, 966, 968, 983, 1031, 1044, 1048, 1056, 1085, 1097, 1101, 1149, 1176, 1180, 1201, 1226, 1227, 1252, 1257, 1266, 1280, 1288, 1308, 1318, 1340, 1357, 1364, 1400, 1401, 1402, 1407, 1430, 1440, 1483, 1486, 1489, 1495, 1500, 1505, 1514, 1522, 1526, 1546, 1653, 1782, 2896, 2955, 2993, 3001, 3033, 3036, 3040, 3051, 3075, 3077, 3095, 3102, 3106, 3113, 3121, 3130, 3138, 3166, 3169, 3491, 3575
Zero-point energy: 201.5 kcal/mol
Entropy at 298.15 K (vibrations below 60 cm^-1 counted as 60): 494.9 J/(mol K)
Rotational constants (GHz): 0.881, 0.540, 0.454

## CC(C)(C)[C@@]12CC[C@H](N)[C@@H]1O[C@@H](C=O)C2, C12H21NO2

Harmonic vibrations (cm^-1): 61, 65, 90, 99, 158, 180, 197, 210, 251, 258, 273, 278, 308, 311, 333, 347, 375, 392, 415, 421, 453, 478, 549, 559, 584, 655, 681, 796, 828, 849, 886, 898, 913, 936, 949, 949, 961, 965, 978, 987, 1013, 1031, 1039, 1056, 1073, 1105, 1122, 1140, 1146, 1177, 1189, 1228, 1240, 1261, 1264, 1266, 1280, 1293, 1303, 1324, 1327, 1341, 1352, 1371, 1373, 1403, 1404, 1407, 1432, 1437, 1485, 1488, 1493, 1498, 1502, 1511, 1516, 1524, 1528, 1666, 1786, 2937, 3031, 3033, 3038, 3040, 3045, 3056, 3062, 3065, 3073, 3102, 3102, 3103, 3109, 3114, 3116, 3119, 3123, 3130, 3492, 3578
Zero-point energy: 201.2 kcal/mol
Entropy at 298.15 K (vibrations below 60 cm^-1 counted as 60): 507.3 J/(mol K)
Rotational constants (GHz): 0.745, 0.539, 0.393

## CC(C)(C)[C@@]12CC[C@@H](Oc3ccccc3)[C@H]1SCCC[C@@H]2N, C19H29NOS

Harmonic vibrations (cm^-1): 27, 54, 61, 94, 110, 132, 153, 159, 167, 185, 220, 222, 238, 269, 276, 286, 295, 303, 324, 328, 353, 371, 376, 392, 407, 421, 431, 438, 456, 484, 502, 517, 527, 557, 600, 620, 646, 660, 670, 704, 743, 764, 789, 821, 829, 834, 846, 867, 886, 900, 904, 911, 932, 943, 952, 954, 963, 977, 982, 995, 998, 1013, 1023, 1030, 1033, 1045, 1050, 1069, 1079, 1087, 1101, 1103, 1123, 1150, 1166, 1170, 1191, 1216, 1225, 1234, 1243, 1246, 1250, 1272, 1276, 1293, 1301, 1322, 1330, 1333, 1348, 1352, 1358, 1362, 1377, 1378, 1391, 1399, 1404, 1410, 1416, 1436, 1483, 1485, 1488, 1490, 1491, 1493, 1505, 1507, 1513, 1519, 1527, 1531, 1533, 1635, 1651, 1660, 2996, 3013, 3033, 3036, 3036, 3040, 3042, 3052, 3061, 3068, 3082, 3095, 3099, 3102, 3104, 3111, 3115, 3122, 3134, 3147, 3148, 3154, 3181, 3188, 3201, 3210, 3219, 3507, 3592
Zero-point energy: 284.2 kcal/mol
Entropy at 298.15 K (vibrations below 60 cm^-1 counted as 60): 608.4 J/(mol K)
Rotational constants (GHz): 0.483, 0.170, 0.164